Calculated electron affinities of radicals (isolated molecules, 298.15 K, ±0.02 eV)

radical	anion	electron affinity (eV)
COCC(F)C[O]	COCC(F)C[O-]	2.261
COCC([SiH3])C[O]	COCC([SiH3])C[O-]	2.139
COCCC(C[NH])CO	COCCC(C[NH-])CO	1.211
COCCC(CN)C[O]	COCCC(CN)C[O-]	2.001
COc1ccc(C(C)C[O])cc1	COc1ccc(C(C)C[O-])cc1	2.090
COc1ccc(C(C[O])CCF)cc1	COc1ccc(C(C[O-])CCF)cc1	2.293
COc1ccc(CC(C[O])OC)cc1	COc1ccc(CC(C[O-])OC)cc1	2.202